# Reaction enthalpies from bond strengths, computed (gas phase, 298.15 K, bond dissociation enthalpies in kcal/mol, machine-learned potential, ±0.5 kcal/mol)

N=CC=Cc1cccs1 + hydrogen bromide, Br -> BrC=Cc1cccs1 + C=N; broken C-C in N=CC=Cc1cccs1 105.1, Br-H in hydrogen bromide, Br 87.2; formed C-Br in BrC=Cc1cccs1 80.6, C-H in C=N 95.9; ΔH 192.3 - 176.5 = 15.8 kcal/mol

N=CC=Cc1ccncc1 + chloromethane, CCl -> CN=CC=Cc1ccncc1 + hydrogen chloride, Cl; broken N-H in N=CC=Cc1ccncc1 91.6, C-Cl in chloromethane, CCl 83.6; formed N-C in CN=CC=Cc1ccncc1 76.6, H-Cl in hydrogen chloride, Cl 103.0; ΔH 175.2 - 179.6 = -4.4 kcal/mol